**Calculated deprotonation enthalpies of CC(=O)C1C=CC(CCO)C=C1 (isolated molecules, 298.15 K, machine-learned potential, ±0.02 eV)**

{"ion_formed": "CC(=O)[C-]1C=CC(CCO)C=C1", "atom": "C", "deprotonation_enthalpy_ev": 14.779}
{"ion_formed": "[CH2-]C(=O)C1C=CC(CCO)C=C1", "atom": "C", "deprotonation_enthalpy_ev": 15.251}
{"ion_formed": "CC(=O)C1C=CC(CC[O-])C=C1", "atom": "O", "deprotonation_enthalpy_ev": 15.963}